**Computed heats of reaction (gas phase, 298.15 K, machine-learned potential, ±0.6 kcal/mol)**

reaction: type; heat of reaction (kcal/mol); ΔG (kcal/mol)
CC(C)C1CCCC1CO + methane, C = CC1CCCC1CO + propane, CCC: exchange of groups with methane; 4.7; 2.0
CC(C)C1CCCC1CO = CC(C)C1CCCC1C=O + hydrogen, [H][H]: loss of hydrogen from the alcohol; 16.4; 7.5
CC(C)C1CCCC1CO + chlorine, ClCl = CC(C)C1CCCC1(Cl)CO + hydrogen chloride, Cl: chlorination of a saturated carbon; -32.7; -31.5
CC(C)C1CCCC1CO = C=C1CCCC1C(C)C + water, O: loss of water; 7.1; -4.3
CC(C)C1CCCC1CO + chlorine, ClCl = CC(C)C1CCC(Cl)C1CO + hydrogen chloride, Cl: chlorination of a saturated carbon; -32.3; -31.4